# Conformers, calculated (isolated molecules, atoms numbered as in the SMILES, hydrogens last, ±0.1 kcal/mol)

## C=C[C@H](OC(=O)CCC)P(C)C

conformer	shape	relative energy (kcal/mol)
1	C1-C2-C3-O4 5°; C2-C3-O4-C5 131°; C3-O4-C5-O6 1°; O4-C5-C7-C8 -159°; C5-C7-C8-C9 68°	0.00
2	C1-C2-C3-O4 4°; C2-C3-O4-C5 134°; C3-O4-C5-O6 -1°; O4-C5-C7-C8 167°; C5-C7-C8-C9 -70°	0.28
3	C1-C2-C3-O4 4°; C2-C3-O4-C5 130°; C3-O4-C5-O6 0°; O4-C5-C7-C8 177°; C5-C7-C8-C9 179°	0.43
4	C1-C2-C3-O4 6°; C2-C3-O4-C5 130°; C3-O4-C5-O6 7°; O4-C5-C7-C8 -43°; C5-C7-C8-C9 -66°	1.10

## C=C[C@H](O)CC(=O)CF

conformer	shape	relative energy (kcal/mol)
1	C1-C2-C3-O4 133°; C2-C3-O4-H14 168°; C2-C3-C5-C6 180°; C3-C5-C6-O7 0°; C5-C6-C8-F9 -6°; hydrogen bond O4-H···O7 2.13 Å	0.00
2	C1-C2-C3-O4 141°; C2-C3-O4-H14 -67°; C2-C3-C5-C6 67°; C3-C5-C6-O7 15°; C5-C6-C8-F9 0°; hydrogen bond O4-H···O7 2.05 Å	0.80
3	C1-C2-C3-O4 10°; C2-C3-O4-H14 57°; C2-C3-C5-C6 -68°; C3-C5-C6-O7 -2°; C5-C6-C8-F9 0°	1.00
4	C1-C2-C3-O4 -4°; C2-C3-O4-H14 -65°; C2-C3-C5-C6 174°; C3-C5-C6-O7 -116°; C5-C6-C8-F9 23°	1.31
5	C1-C2-C3-O4 -130°; C2-C3-O4-H14 175°; C2-C3-C5-C6 -179°; C3-C5-C6-O7 -6°; C5-C6-C8-F9 178°; hydrogen bond O4-H···O7 2.11 Å	1.41

## COc1cc(NO)ccc1[C@H](C[N+](=O)[O-])c1ccccc1

conformer	shape	relative energy (kcal/mol)
1	C1-O2-C3-C4 1°; C4-C5-N6-O7 25°; C5-N6-O7-H27 -125°; C9-C10-C11-C12 16°; C10-C11-C12-N13 61°	0.00
2	C1-O2-C3-C4 -2°; C4-C5-N6-O7 -24°; C5-N6-O7-H27 123°; C9-C10-C11-C12 -112°; C10-C11-C12-N13 55°	0.54
3	C1-O2-C3-C4 -2°; C4-C5-N6-O7 28°; C5-N6-O7-H27 -124°; C9-C10-C11-C12 -113°; C10-C11-C12-N13 56°	0.55
4	C1-O2-C3-C4 4°; C4-C5-N6-O7 26°; C5-N6-O7-H27 -123°; C9-C10-C11-C12 -124°; C10-C11-C12-N13 55°	0.70

## N[C@H]1CCN([N+](=O)[O-])C1

conformer	shape	relative energy (kcal/mol)
1	H10-N1-C2-C3 -174°; C4-N5-N6-O7 -161°	0.00
2	H10-N1-C2-C3 -64°; C4-N5-N6-O7 -22°	0.38
3	H10-N1-C2-C3 179°; C4-N5-N6-O7 17°	0.50
4	H10-N1-C2-C3 -62°; C4-N5-N6-O7 22°	0.57
5	H10-N1-C2-C3 69°; C4-N5-N6-O7 -22°	0.58

## C#CC[C@](N)(O)C(F)(F)F

conformer	shape	relative energy (kcal/mol)
1	C2-C3-C4-N5 170°; C3-C4-N5-H14 -179°; C3-C4-O6-H16 -49°; C3-C4-C7-F8 71°	0.00
2	C2-C3-C4-N5 50°; C3-C4-N5-H14 -49°; C3-C4-O6-H16 165°; C3-C4-C7-F8 170°	0.11
3	C2-C3-C4-N5 56°; C3-C4-N5-H14 -58°; C3-C4-O6-H16 173°; C3-C4-C7-F8 179°	0.47
4	C2-C3-C4-N5 -51°; C3-C4-N5-H14 167°; C3-C4-O6-H16 90°; C3-C4-C7-F8 -180°	0.59
5	C2-C3-C4-N5 -53°; C3-C4-N5-H14 -57°; C3-C4-O6-H16 174°; C3-C4-C7-F8 45°	0.80